**Tautomers, calculated (gas phase, 298.15 K, machine-learned potential, ±3 kJ/mol)**

tautomer A	tautomer B	ΔH (A to B) (kJ/mol)	ΔG (A to B) (kJ/mol)	B at equilibrium (%)
CS(=O)(=O)c1ccc2c(c1)N=CC2=CO	CS(=O)(=O)c1ccc2c(C=O)c[nH]c2c1	-69.9	-69.6	>99
CS(=O)(=O)c1ccc2c(c1)N=CC2C=O	CS(=O)(=O)c1ccc2c(C=O)c[nH]c2c1	-77.5	-75.5	>99
CS(=O)(=O)c1ccc2c(c1)=NCC=2O	CS(=O)(=O)c1ccc2c(O)c[nH]c2c1	-97.7	-98.9	>99
CS(=O)(=O)c1ccc2c(c1)NCC2=O	CS(=O)(=O)c1ccc2c(O)c[nH]c2c1	4.5	2.9	24
CS(=O)(=O)c1ccc2c(c1)NCC2=S	CS(=O)(=O)c1ccc2c(S)c[nH]c2c1	-46.0	-47.4	>99
CS(=O)(=O)c1ccc2c(c1)=NCC=2S	CS(=O)(=O)c1ccc2c(S)c[nH]c2c1	-114.2	-112.4	>99
CS(=O)(=O)c1ccc2c(c1)N=CC2=[N+]([O-])O	CS(=O)(=O)c1ccc2c([N+](=O)[O-])c[nH]c2c1	-71.5	-70.9	>99
CS(=O)(=O)c1ccc2c(c1)N=CC2[N+](=O)[O-]	CS(=O)(=O)c1ccc2c([N+](=O)[O-])c[nH]c2c1	-70.2	-68.9	>99